# Reaction enthalpies from bond strengths, calculated (gas phase, 298.15 K, bond dissociation enthalpies in kJ/mol, from a machine-learned potential, ±2 kJ/mol)

CC(=O)CC(Br)CO + bromine, BrBr -> CC(=O)C(Br)C(Br)CO + hydrogen bromide, Br; broken C-H in CC(=O)CC(Br)CO 387, Br-Br in bromine, BrBr 192; formed C-Br in CC(=O)C(Br)C(Br)CO 249, H-Br in hydrogen bromide, Br 365; ΔH 579 - 614 = -35 kJ/mol

CC(=O)CC(C)Br + hydrogen, [H][H] -> methane, C + CC(Br)CC=O; broken C-C in CC(=O)CC(C)Br 356, H-H in hydrogen, [H][H] 435; formed C-H in methane, C 438, C-H in CC(Br)CC=O 374; ΔH 791 - 812 = -21 kJ/mol

CC(=O)CCC(S)Br + chloromethane, CCl -> CSC(Br)CCC(C)=O + hydrogen chloride, Cl; broken S-H in CC(=O)CCC(S)Br 367, C-Cl in chloromethane, CCl 350; formed S-C in CSC(Br)CCC(C)=O 317, H-Cl in hydrogen chloride, Cl 431; ΔH 717 - 748 = -31 kJ/mol